Calculated effects of one substituent (gas phase, 298.15 K, ±0.02 eV):

Bond dissociation enthalpy:

substituent: molecule, product, bond dissociation enthalpy (eV)
acetamido: CC(=O)NCOCC1CO1, CC(=O)NCO[CH]C1CO1 + [H], 4.068
H: methoxymethyloxirane (COCC1CO1), CO[CH]C1CO1 + [H], 4.038
cyano: N#CCOCC1CO1, N#CCO[CH]C1CO1 + [H], 4.158
cyanomethyl: N#CCCOCC1CO1, N#CCCO[CH]C1CO1 + [H], 4.100
dimethylamino: CN(C)COCC1CO1, CN(C)CO[CH]C1CO1 + [H], 4.022
amino: NCOCC1CO1, NCO[CH]C1CO1 + [H], 4.066
4-cyanophenyl: N#Cc1ccc(COCC2CO2)cc1, N#Cc1ccc(CO[CH]C2CO2)cc1 + [H], 4.120
bromo: BrCOCC1CO1, BrCO[CH]C1CO1 + [H], 4.145

bromo: CC(=O)NCC(=O)OCBr, CC(=O)NCC([O])=O + [CH2]Br, 3.830
dimethylamino: CC(=O)NCC(=O)OCN(C)C, CC(=O)NCC([O])=O + [CH2]N(C)C, 3.810
fluoro: CC(=O)NCC(=O)OCF, CC(=O)NCC([O])=O + [CH2]F, 4.145
isopropyl: CC(=O)NCC(=O)OCC(C)C, CC(=O)NCC([O])=O + [CH2]C(C)C, 4.017
chloro: CC(=O)NCC(=O)OCCl, CC(=O)NCC([O])=O + [CH2]Cl, 3.809
aminomethyl: CC(=O)NCC(=O)OCCN, CC(=O)NCC([O])=O + [CH2]CN, 4.029
carboxy: CC(=O)NCC(=O)OCC(=O)O, CC(=O)NCC([O])=O + [CH2]C(=O)O, 3.679
H: COC(=O)CNC(C)=O, [CH3] + CC(=O)NCC([O])=O, 3.899
methylthio: CSCOC(=O)CNC(C)=O, [CH2]SC + CC(=O)NCC([O])=O, 3.592
methoxy: COCOC(=O)CNC(C)=O, [CH2]OC + CC(=O)NCC([O])=O, 3.986
fluoromethyl: CC(=O)NCC(=O)OCCF, CC(=O)NCC([O])=O + [CH2]CF, 3.947
acetoxy: CC(=O)NCC(=O)OCOC(C)=O, CC(=O)NCC([O])=O + [CH2]OC(C)=O, 3.947
benzyl: CC(=O)NCC(=O)OCCc1ccccc1, CC(=O)NCC([O])=O + [CH2]Cc1ccccc1, 4.027
amino: CC(=O)NCC(=O)OCN, CC(=O)NCC([O])=O + [CH2]N, 3.890
methyl: CCOC(=O)CNC(C)=O, [CH2]C + CC(=O)NCC([O])=O, 3.989
trifluoromethyl: CC(=O)NCC(=O)OCC(F)(F)F, CC(=O)NCC([O])=O + [CH2]C(F)(F)F, 3.866
methoxycarbonyl: COC(=O)COC(=O)CNC(C)=O, [CH2]C(=O)OC + CC(=O)NCC([O])=O, 3.699
mercapto: CC(=O)NCC(=O)OCS, CC(=O)NCC([O])=O + [CH2]S, 3.661
nitro: CC(=O)NCC(=O)OC[N+](=O)[O-], CC(=O)NCC([O])=O + [CH2][N+](=O)[O-], 3.859
cyano: CC(=O)NCC(=O)OCC#N, CC(=O)NCC([O])=O + [CH2]C#N, 3.372

Deprotonation enthalpy:

substituent: molecule, product, deprotonation enthalpy (eV)
formyl: O=Cc1cc(Cl)n[nH]1, O=Cc1cc(Cl)n[n-]1, 14.342
methoxy: COc1cc(Cl)n[nH]1, COc1cc(Cl)n[n-]1, 14.821
difluoromethyl: FC(F)c1cc(Cl)n[nH]1, FC(F)c1cc(Cl)n[n-]1, 14.538
acetoxy: CC(=O)Oc1cc(Cl)n[nH]1, CC(=O)Oc1cc(Cl)n[n-]1, 14.512
hydroxymethyl: OCc1cc(Cl)n[nH]1, OCc1cc(Cl)n[n-]1, 14.639
isopropyl: CC(C)c1cc(Cl)n[nH]1, CC(C)c1cc(Cl)n[n-]1, 14.932
acetyl: CC(=O)c1cc(Cl)n[nH]1, CC(=O)c1cc(Cl)n[n-]1, 14.463
fluoro: Fc1cc(Cl)n[nH]1, Fc1cc(Cl)n[n-]1, 14.517
methylthio: CSc1cc(Cl)n[nH]1, CSc1cc(Cl)n[n-]1, 14.758
hydroxy: Oc1cc(Cl)n[nH]1, Oc1cc(Cl)n[n-]1, 14.706
amino: Nc1cc(Cl)n[nH]1, Nc1cc(Cl)n[n-]1, 14.911
ethynyl: C#Cc1cc(Cl)n[nH]1, C#Cc1cc(Cl)n[n-]1, 14.629
H: Clc1cc[nH]n1, Clc1cc[n-]n1, 14.951